**Computed tautomeric equilibria (gas phase, 298.15 K, machine-learned potential, ±3 kJ/mol)**

tautomer A,tautomer B,ΔH (A to B) (kJ/mol),ΔG (A to B) (kJ/mol),B at equilibrium (%)
C#Cc1cccc(C(=O)NCC(N)=O)c1,C#Cc1cccc(C(O)=NCC(=N)O)c1,107.1,106.5,<1
C#Cc1cccc(C(=O)NCC(N)=O)c1,C#Cc1cccc(C(=O)NC=C(N)O)c1,84.5,85.8,<1
C#Cc1cccc(C(=O)NCC(N)=O)c1,C#Cc1cccc(C(=O)NCC(=N)O)c1,50.3,52.2,<1
C#Cc1cccc(C(=O)NCC(N)=O)c1,C#Cc1cccc(C(O)=NC=C(N)O)c1,123.9,123.1,<1
C#Cc1cccc(C(=O)NCC2CC2)c1,C#Cc1cccc(C(O)=NCC2CC2)c1,56.7,57.0,<1
C#Cc1cccc(C(=O)NCC=O)c1,C#Cc1cccc(C(O)=NCC=O)c1,59.7,62.8,<1
C#Cc1cccc(C(=O)NCC=O)c1,C#Cc1cccc(C(=O)NC=CO)c1,19.1,23.4,<1
C#Cc1cccc(C(=O)NCC=O)c1,C#Cc1cccc(C(O)=NC=CO)c1,65.1,67.0,<1
C#Cc1cccc(C(=O)NCCC)c1,C#Cc1cccc(C(O)=NCCC)c1,56.1,57.3,<1
C#Cc1cccc(C(=O)NCN(C)C)c1,C#Cc1cccc(C(O)=NCN(C)C)c1,34.6,37.0,<1
C#Cc1cccc(C(=O)NCNC(C)=O)c1,C#Cc1cccc(C(O)=NCN=C(C)O)c1,105.3,110.6,<1
C#Cc1cccc(C(=O)NCNC(C)=O)c1,C#Cc1cccc(C(O)=NCNC(=C)O)c1,159.0,164.0,<1
C#Cc1cccc(C(=O)NCNC(C)=O)c1,C#Cc1cccc(C(O)=NCNC(C)=O)c1,42.1,45.7,<1
C#Cc1cccc(C(=O)NCNC(C)=O)c1,C#Cc1cccc(C(=O)NCNC(=C)O)c1,112.3,116.3,<1
C#Cc1cccc(C(=O)NCOC(C)=O)c1,C#Cc1cccc(C(O)=NCOC(=C)O)c1,165.3,169.2,<1
C#Cc1cccc(C(=O)NCOC(C)=O)c1,C#Cc1cccc(C(=O)NCOC(=C)O)c1,110.6,115.5,<1
C#Cc1cccc(C(=O)NCOC(C)=O)c1,C#Cc1cccc(C(O)=NCOC(C)=O)c1,50.0,53.1,<1
C#Cc1cccc(C(=O)NCSC)c1,C#Cc1cccc(C(O)=NCSC)c1,47.3,48.9,<1
C=CCNC(=O)c1cccc(-c2ccccc2)c1,C=CCN=C(O)c1cccc(-c2ccccc2)c1,55.0,58.0,<1
C=CCNC(=O)c1cccc(C(=O)O)c1,C=CCN=C(O)c1cccc(C(=O)O)c1,54.9,59.0,<1
C=CCNC(=O)c1cccc(C(=O)OC)c1,C=CCN=C(O)c1cccc(C(=O)OC)c1,55.5,58.7,<1
C=CCNC(=O)c1cccc(C(C)(C)C)c1,C=CCN=C(O)c1cccc(C(C)(C)C)c1,55.5,58.3,<1